# Calculated conformers (gas phase, atoms numbered as in the SMILES, hydrogens last, machine-learned potential, ±0.1 kcal/mol)

## COC(=O)/C=C\[C@H](O)CCl

| conformer | shape | energy above the lowest (kcal/mol) |
| --- | --- | --- |
| 1 | C1-O2-C3-O4 0°; O2-C3-C5-C6 169°; C5-C6-C7-O8 -158°; C6-C7-O8-H17 -175°; C6-C7-C9-Cl10 176° | 0.00 |
| 2 | C1-O2-C3-O4 0°; O2-C3-C5-C6 -168°; C5-C6-C7-O8 -66°; C6-C7-O8-H17 71°; C6-C7-C9-Cl10 -62°; hydrogen bond O8-H···O4 1.93 Å | 0.03 |
| 3 | C1-O2-C3-O4 0°; O2-C3-C5-C6 -178°; C5-C6-C7-O8 42°; C6-C7-O8-H17 -59°; C6-C7-C9-Cl10 -59°; hydrogen bond O8-H···O4 1.79 Å | 0.70 |
| 4 | C1-O2-C3-O4 0°; O2-C3-C5-C6 -169°; C5-C6-C7-O8 -67°; C6-C7-O8-H17 70°; C6-C7-C9-Cl10 59°; hydrogen bond O8-H···O4 1.95 Å | 1.37 |

## COC(=O)/C=C/C(O)O

| conformer | shape | energy above the lowest (kcal/mol) |
| --- | --- | --- |
| 1 | C1-O2-C3-O4 0°; O2-C3-C5-C6 179°; C5-C6-C7-O8 0°; C6-C7-O8-H16 -179°; C6-C7-O9-H17 -55° | 0.00 |
| 2 | C1-O2-C3-O4 0°; O2-C3-C5-C6 1°; C5-C6-C7-O8 -124°; C6-C7-O8-H16 56°; C6-C7-O9-H17 180° | 0.65 |
| 3 | C1-O2-C3-O4 0°; O2-C3-C5-C6 178°; C5-C6-C7-O8 -110°; C6-C7-O8-H16 -57°; C6-C7-O9-H17 180° | 1.01 |
| 4 | C1-O2-C3-O4 -1°; O2-C3-C5-C6 -2°; C5-C6-C7-O8 -108°; C6-C7-O8-H16 -57°; C6-C7-O9-H17 -180° | 1.55 |

## COC(=O)/C=C\C(O)O

| conformer | shape | energy above the lowest (kcal/mol) |
| --- | --- | --- |
| 1 | C1-O2-C3-O4 0°; O2-C3-C5-C6 -169°; C5-C6-C7-O8 -71°; C6-C7-O8-H16 76°; C6-C7-O9-H17 171°; hydrogen bond O8-H···O4 2.00 Å | 0.00 |
| 2 | C1-O2-C3-O4 0°; O2-C3-C5-C6 -180°; C5-C6-C7-O8 64°; C6-C7-O8-H16 -66°; C6-C7-O9-H17 66°; hydrogen bond O8-H···O4 2.06 Å; hydrogen bond O9-H···O4 2.08 Å | 0.51 |
| 3 | C1-O2-C3-O4 1°; O2-C3-C5-C6 163°; C5-C6-C7-O8 -72°; C6-C7-O8-H16 179°; C6-C7-O9-H17 -56°; hydrogen bond O9-H···O4 1.78 Å | 0.55 |
| 4 | C1-O2-C3-O4 0°; O2-C3-C5-C6 -168°; C5-C6-C7-O8 171°; C6-C7-O8-H16 171°; C6-C7-O9-H17 75°; hydrogen bond O9-H···O4 2.01 Å | 1.15 |
| 5 | C1-O2-C3-O4 0°; O2-C3-C5-C6 -179°; C5-C6-C7-O8 -133°; C6-C7-O8-H16 174°; C6-C7-O9-H17 58° | 2.00 |

## COC(=O)/C=C/[C@H](O)S(C)(=O)=O

| conformer | shape | energy above the lowest (kcal/mol) |
| --- | --- | --- |
| 1 | C1-O2-C3-O4 0°; O2-C3-C5-C6 177°; C5-C6-C7-O8 0°; C6-C7-O8-H19 -173°; C6-C7-S9-C10 54° | 0.00 |
| 2 | C1-O2-C3-O4 -1°; O2-C3-C5-C6 -1°; C5-C6-C7-O8 0°; C6-C7-O8-H19 -175°; C6-C7-S9-C10 57° | 0.54 |
| 3 | C1-O2-C3-O4 0°; O2-C3-C5-C6 -176°; C5-C6-C7-O8 -155°; C6-C7-O8-H19 -170°; C6-C7-S9-C10 49°; hydrogen bond O8-H···O11 2.28 Å | 1.06 |
| 4 | C1-O2-C3-O4 0°; O2-C3-C5-C6 -178°; C5-C6-C7-O8 -4°; C6-C7-O8-H19 -68°; C6-C7-S9-C10 -168° | 1.51 |
| 5 | C1-O2-C3-O4 1°; O2-C3-C5-C6 1°; C5-C6-C7-O8 -5°; C6-C7-O8-H19 -66°; C6-C7-S9-C10 -169° | 1.83 |